## Computed conformers of C[C@H]1[C@H](P(C)C)OC[C@@]1(OC(F)(F)F)C(=O)c1nc(Cl)n[nH]1 (isolated molecules, atoms numbered as in the SMILES, hydrogens last, ±0.4 kJ/mol)

conformer: shape | ΔE (kJ/mol)
1: C2-C3-P4-C5 -73°; C8-C9-O10-C11 56°; C9-O10-C11-F12 -80°; C8-C9-C15-O16 9°; C9-C15-C17-N18 -12° | 0.00
2: C2-C3-P4-C5 -174°; C8-C9-O10-C11 52°; C9-O10-C11-F12 -95°; C8-C9-C15-O16 -136°; C9-C15-C17-N18 0° | 5.24
3: C2-C3-P4-C5 173°; C8-C9-O10-C11 56°; C9-O10-C11-F12 160°; C8-C9-C15-O16 8°; C9-C15-C17-N18 -16° | 8.23
4: C2-C3-P4-C5 -76°; C8-C9-O10-C11 -173°; C9-O10-C11-F12 81°; C8-C9-C15-O16 95°; C9-C15-C17-N18 6° | 9.41
5: C2-C3-P4-C5 -73°; C8-C9-O10-C11 52°; C9-O10-C11-F12 -83°; C8-C9-C15-O16 19°; C9-C15-C17-N18 -169°; hydrogen bond N22-H···O10 2.15 Å | 10.70